Bonds broken and formed (computed, gas phase, 298.15 K, bond dissociation enthalpies in kcal/mol, machine-learned potential, ±0.5 kcal/mol)

C#CCPCOC(F)(F)F + S -> C#CS + CPCOC(F)(F)F; broken C-C in C#CCPCOC(F)(F)F 121.9, S-H in S 90.9; formed C-S in C#CS 107.5, C-H in CPCOC(F)(F)F 99.2; ΔH 212.8 - 206.7 = 6.1 kcal/mol

C#CCPCSC + O -> C#CO + CPCSC; broken C-C in C#CCPCSC 121.8, O-H in O 118.6; formed C-O in C#CO 122.4, C-H in CPCSC 97.9; ΔH 240.4 - 220.3 = 20.1 kcal/mol

C=C(C)CP + [H][H] -> C + C=CCP; broken C-C in C=C(C)CP 99.4, H-H in [H][H] 104.1; formed C-H in C 104.7, C-H in C=CCP 108.2; ΔH 203.5 - 212.9 = -9.4 kcal/mol